**Effects of one substituent, calculated (isolated molecules, 298.15 K, from a machine-learned potential, ±0.03 eV)**

**Deprotonation enthalpy**

substituent: molecule, product, deprotonation enthalpy (eV)
carboxy: COC(=O)c1cccc2cc(C(=O)O)[nH]c12, COC(=O)c1cccc2cc(C(=O)O)[n-]c12, 14.616
carbamoyl: COC(=O)c1cccc2cc(C(N)=O)[nH]c12, COC(=O)c1cccc2cc(C(N)=O)[n-]c12, 14.734
bromo: COC(=O)c1cccc2cc(Br)[nH]c12, COC(=O)c1cccc2cc(Br)[n-]c12, 14.796
hydroxy: COC(=O)c1cccc2cc(O)[nH]c12, COC(=O)c1cccc2cc(O)[n-]c12, 14.885
hydroxymethyl: COC(=O)c1cccc2cc(CO)[nH]c12, COC(=O)c1cccc2cc(CO)[n-]c12, 14.907
ethynyl: C#Cc1cc2cccc(C(=O)OC)c2[nH]1, C#Cc1cc2cccc(C(=O)OC)c2[n-]1, 15.006
cyclopropyl: COC(=O)c1cccc2cc(C3CC3)[nH]c12, COC(=O)c1cccc2cc(C3CC3)[n-]c12, 15.128
isopropyl: COC(=O)c1cccc2cc(C(C)C)[nH]c12, COC(=O)c1cccc2cc(C(C)C)[n-]c12, 15.192

**Hydration of the carbonyl group with O**

substituent: molecule, product, reaction enthalpy (eV)
mercapto: O=NOCC(=O)CS, O=NOCC(O)(O)CS, -0.486
amino: NCC(=O)CON=O, NCC(O)(O)CON=O, -0.481
dimethylamino: CN(C)CC(=O)CON=O, CN(C)CC(O)(O)CON=O, -0.423
fluoro: O=NOCC(=O)CF, O=NOCC(O)(O)CF, -0.414
phenyl: O=NOCC(=O)Cc1ccccc1, O=NOCC(O)(O)Cc1ccccc1, -0.376
bromo: O=NOCC(=O)CBr, O=NOCC(O)(O)CBr, -0.373
H: CC(=O)CON=O, CC(O)(O)CON=O, -0.323

**Hydrolysis of the C(=O)-N bond with O**

substituent: molecule, product, reaction enthalpy (eV)
H: CC(=O)NCc1ccc(N)cc1, CC(=O)O + NCc1ccc(N)cc1, 0.271
ethyl: CCCC(=O)NCc1ccc(N)cc1, CCCC(=O)O + NCc1ccc(N)cc1, 0.294
cyclopropyl: Nc1ccc(CNC(=O)CC2CC2)cc1, NCc1ccc(N)cc1 + O=C(O)CC1CC1, 0.321
tert-butyl: CC(C)(C)CC(=O)NCc1ccc(N)cc1, CC(C)(C)CC(=O)O + NCc1ccc(N)cc1, 0.328
difluoromethyl: Nc1ccc(CNC(=O)CC(F)F)cc1, NCc1ccc(N)cc1 + O=C(O)CC(F)F, 0.352
dimethylamino: CN(C)CC(=O)NCc1ccc(N)cc1, CN(C)CC(=O)O + NCc1ccc(N)cc1, 0.420